Calculated conformers of C=C[C@@H](C#N)OC/C=C\OC(F)(F)F (isolated molecules, atoms numbered as in the SMILES, hydrogens last, from a machine-learned potential, ±0.4 kJ/mol)

conformer	shape	energy above the lowest (kJ/mol)
1	C1-C2-C3-C4 3°; C2-C3-O6-C7 169°; C3-O6-C7-C8 -71°; O6-C7-C8-C9 114°; C8-C9-O10-C11 -176°	0.00
2	C1-C2-C3-C4 3°; C2-C3-O6-C7 168°; C3-O6-C7-C8 180°; O6-C7-C8-C9 123°; C8-C9-O10-C11 -173°	1.90
3	C1-C2-C3-C4 -126°; C2-C3-O6-C7 171°; C3-O6-C7-C8 -72°; O6-C7-C8-C9 115°; C8-C9-O10-C11 180°	2.21
4	C1-C2-C3-C4 0°; C2-C3-O6-C7 -66°; C3-O6-C7-C8 174°; O6-C7-C8-C9 127°; C8-C9-O10-C11 -168°	3.36
5	C1-C2-C3-C4 116°; C2-C3-O6-C7 175°; C3-O6-C7-C8 -179°; O6-C7-C8-C9 126°; C8-C9-O10-C11 -173°	4.21